# Reaction energies, computed (gas phase, 298.15 K, ±3 kJ/mol)

reaction	type	heat of reaction (kJ/mol)	ΔG (kJ/mol)
CC(=O)NC=CCC(N)=O + O (water) → CC(=O)NC=CCC(=O)O + N (ammonia)	hydrolysis of the C(=O)-N bond	10	11
CC(=O)NC=CCC(N)=O + Br (hydrogen bromide) → CC(=O)NCC(Br)CC(N)=O	addition of hydrogen bromide to the C=C bond	-59	-13
CC(=O)NC=CCC(N)=O + ClCl (chlorine) → NC(=O)CC=CNC(=O)CCl + Cl (hydrogen chloride)	chlorination of a saturated carbon	-106	-102
CC(=O)NC=CCC(N)=O + O (water) → CC(=O)NCC(O)CC(N)=O	addition of water to the C=C bond	-48	5
CC(=O)NC=CCC(N)=O + Cl (hydrogen chloride) → CC(=O)NCC(Cl)CC(N)=O	addition of hydrogen chloride to the C=C bond	-59	-11
CC(=O)NC=CCC(N)=O + C=CC=C (1,3-butadiene) → CC(=O)NC1CC=CCC1CC(N)=O	Diels-Alder reaction with 1,3-butadiene	-159	-94
CC(=O)NC=CCC(N)=O + C (methane) → CC (ethane) + NC(=O)CC=CNC=O	exchange of groups with methane	39	38
CC(=O)NC=CCC(N)=O + O (water) → CC(=O)O (acetic acid) + NC=CCC(N)=O	hydrolysis of the C(=O)-N bond	20	15